Electron affinities of radicals (calculated, gas phase, 298.15 K, ±0.03 eV):

radical,anion,electron affinity (eV)
[CH2]C(=O)Nc1ccc2cccc(CO)c2c1,[CH2-]C(=O)Nc1ccc2cccc(CO)c2c1,2.146
CC(=O)Nc1ccc2cccc(C[O])c2c1,CC(=O)Nc1ccc2cccc(C[O-])c2c1,2.512
CC(=O)[N]c1ccc2cccc(CO)c2c1,CC(=O)[N-]c1ccc2cccc(CO)c2c1,2.941